Calculated vibrations (gas phase, harmonic)

N#CC[C@@H]1C=C[C@H](CC#N)C=C1, C10H10N2

Frequencies (harmonic, cm-1): 52, 72, 91, 116, 144, 223, 242, 297, 344, 371, 374, 462, 478, 537, 566, 582, 677, 750, 760, 829, 835, 898, 928, 939, 961, 994, 1001, 1007, 1045, 1051, 1070, 1121, 1192, 1223, 1225, 1232, 1250, 1294, 1356, 1365, 1374, 1403, 1425, 1450, 1477, 1483, 1690, 1737, 2296, 2297, 3018, 3025, 3061, 3062, 3111, 3114, 3152, 3157, 3172, 3179
Zero-point energy: 4.813 eV
Entropy at 298.15 K (vibrations below 60 cm^-1 counted as 60): 435.0 J/(mol K)
Rotational constants (GHz): 1.559, 0.680, 0.604

O=C(O)Cc1cccc(CCl)c1, C9H9ClO2

Frequencies (harmonic, cm-1): 13, 22, 36, 85, 105, 234, 237, 280, 370, 430, 446, 493, 517, 588, 597, 636, 701, 726, 742, 804, 821, 887, 911, 924, 934, 944, 983, 998, 1019, 1110, 1136, 1173, 1182, 1194, 1238, 1269, 1300, 1323, 1335, 1348, 1386, 1484, 1486, 1496, 1527, 1640, 1658, 1818, 3084, 3097, 3147, 3161, 3170, 3179, 3185, 3205, 3768
Zero-point energy: 4.437 eV
Entropy at 298.15 K (vibrations below 60 cm^-1 counted as 60): 447.5 J/(mol K)
Rotational constants (GHz): 1.614, 0.394, 0.345

N#Cc1nc(C(=O)O)nnc1N[C@]12CCCC[C@]13CCC[C@@H]3C2, C16H19N5O2

Frequencies (harmonic, cm-1): 23, 25, 31, 62, 66, 91, 110, 125, 138, 160, 193, 200, 261, 277, 308, 322, 336, 342, 368, 394, 395, 408, 426, 442, 468, 502, 513, 520, 538, 577, 590, 605, 626, 637, 659, 664, 720, 753, 777, 779, 792, 830, 835, 842, 863, 886, 903, 913, 923, 940, 951, 974, 992, 1004, 1030, 1047, 1065, 1074, 1092, 1092, 1116, 1125, 1156, 1175, 1182, 1184, 1193, 1199, 1215, 1236, 1258, 1262, 1269, 1283, 1288, 1314, 1323, 1325, 1336, 1351, 1358, 1366, 1377, 1386, 1388, 1392, 1412, 1456, 1480, 1486, 1488, 1489, 1497, 1498, 1507, 1508, 1523, 1566, 1612, 1817, 2275, 2999, 3017, 3025, 3037, 3038, 3041, 3051, 3061, 3081, 3081, 3084, 3085, 3089, 3091, 3098, 3111, 3144, 3609, 3774
Zero-point energy: 9.340 eV
Entropy at 298.15 K (vibrations below 60 cm^-1 counted as 60): 602.7 J/(mol K)
Rotational constants (GHz): 0.490, 0.146, 0.143

O=C(Nc1ccc2sccc2c1)[C@H]1C[C@@H](O)C[C@]1(Cl)Br, C14H13BrClNO2S

Frequencies (harmonic, cm-1): 16, 23, 45, 64, 90, 114, 128, 163, 181, 200, 205, 243, 264, 277, 299, 328, 356, 406, 411, 421, 443, 472, 487, 504, 543, 555, 597, 620, 625, 646, 684, 704, 717, 744, 765, 770, 787, 808, 832, 838, 857, 896, 906, 916, 951, 960, 977, 989, 1005, 1020, 1071, 1091, 1104, 1112, 1143, 1168, 1186, 1203, 1211, 1227, 1248, 1264, 1277, 1282, 1329, 1343, 1344, 1357, 1368, 1388, 1464, 1472, 1474, 1479, 1484, 1548, 1565, 1622, 1655, 1726, 3076, 3082, 3093, 3104, 3140, 3146, 3171, 3203, 3218, 3247, 3248, 3626, 3720
Zero-point energy: 6.765 eV
Entropy at 298.15 K (vibrations below 60 cm^-1 counted as 60): 574.7 J/(mol K)
Rotational constants (GHz): 0.595, 0.097, 0.088

O=C(Nc1ccc2sccc2c1)[C@H]1C[C@@H](O)C[C@@]1(Cl)Br, C14H13BrClNO2S

Frequencies (harmonic, cm-1): 16, 21, 50, 65, 88, 107, 134, 168, 178, 200, 211, 234, 261, 296, 306, 322, 347, 369, 408, 420, 439, 468, 487, 502, 543, 558, 618, 625, 641, 653, 686, 704, 720, 747, 766, 774, 785, 807, 821, 831, 856, 898, 905, 918, 951, 952, 975, 991, 1004, 1017, 1071, 1088, 1105, 1112, 1141, 1168, 1187, 1206, 1211, 1224, 1245, 1264, 1277, 1281, 1330, 1341, 1344, 1355, 1369, 1394, 1464, 1471, 1473, 1478, 1484, 1547, 1566, 1622, 1655, 1726, 3081, 3086, 3093, 3103, 3139, 3149, 3170, 3203, 3219, 3249, 3251, 3630, 3721
Zero-point energy: 6.766 eV
Entropy at 298.15 K (vibrations below 60 cm^-1 counted as 60): 574.5 J/(mol K)
Rotational constants (GHz): 0.513, 0.110, 0.100

CS(=O)(=O)c1ccc(C=[N+]=[N-])cc1, C8H8N2O2S

Frequencies (harmonic, cm-1): 35, 57, 98, 101, 169, 196, 220, 270, 309, 337, 342, 410, 433, 449, 491, 508, 522, 550, 575, 639, 703, 724, 782, 844, 846, 850, 972, 975, 979, 991, 1031, 1118, 1131, 1167, 1186, 1210, 1230, 1320, 1335, 1351, 1378, 1411, 1455, 1460, 1462, 1538, 1609, 1642, 2126, 3060, 3165, 3175, 3181, 3185, 3208, 3209, 3249
Zero-point energy: 4.152 eV
Entropy at 298.15 K (vibrations below 60 cm^-1 counted as 60): 457.8 J/(mol K)
Rotational constants (GHz): 2.157, 0.332, 0.307